Enthalpies of isomers, computed (isolated molecules, 298.15 K)

C7H12O2 (±0.19 kcal/mol):

| isomer | enthalpy above the lowest of these (kcal/mol) |
| --- | --- |
| CC(C)(C)[C@@H]1O[C@H]1C=O | 0.0 |
| CC(C)(C)[C@@H]1O[C@@H]1C=O | 3.4 |

C11H11F3N2O2 (±0.8 kcal/mol):

| isomer | enthalpy above the lowest of these (kcal/mol) |
| --- | --- |
| NC(=O)CC(=O)NCc1ccc(C(F)(F)F)cc1 | 0.0 |
| CC(=O)CNC(=O)Nc1ccc(C(F)(F)F)cc1 | 9.3 |
| NC(=O)CN(C=O)Cc1ccc(C(F)(F)F)cc1 | 9.7 |
| CC(=O)NC[C@@H](N=O)c1ccc(C(F)(F)F)cc1 | 66.8 |
| CN(/C=C/[N+](=O)[O-])Cc1ccc(C(F)(F)F)cc1 | 103.9 |

C5H6F3NO (±0.2 kcal/mol):

| isomer | enthalpy above the lowest of these (kcal/mol) |
| --- | --- |
| N/C=C/C=C\OC(F)(F)F | 0.0 |
| N/C=C\C=C/OC(F)(F)F | 0.6 |
| N/C=C/C=C/OC(F)(F)F | 1.1 |
| N/C=C\C=C\OC(F)(F)F | 1.3 |